Distorted molecules: calculated forces (meV/Å, ±9) and positions (Å); atoms in the order of the SMILES, hydrogens last

C=CC/C=C\SC(C=C)C=C

Energy above the relaxed shape: 5653 meV

Forces:
C1 -4857 701 10407
C2 4481 -1086 -10923
C3 2448 480 5201
C4 -9873 -5214 -9206
C5 9773 4239 11373
S6 -843 -1182 -1551
C7 3295 -1446 -466
C8 -6581 1214 2198
C9 -11045 3778 -208
C10 -299 -861 1354
C11 -7460 4206 -3002
H12 25 -174 -85
H13 5066 929 -5946
H14 -1848 -69 1191
H15 -3951 -2014 -552
H16 -67 545 1015
H17 885 2242 -292
H18 -1260 1112 -1427
H19 -1171 -78 1290
H20 5029 2476 -3146
H21 1732 517 -175
H22 9194 -5888 1240
H23 1756 -503 -185
H24 1383 -1238 630
H25 4189 -2687 1265

Positions:
C1 -1.700 -0.649 -4.645
C2 -1.350 -0.196 -3.301
C3 -2.023 -0.411 -2.149
C4 -1.159 -1.322 -1.203
C5 -0.473 -0.973 -0.305
S6 0.090 0.814 0.057
C7 0.519 0.710 1.795
C8 1.879 -0.217 1.919
C9 1.975 -1.281 2.661
C10 0.723 2.149 2.274
C11 1.842 2.578 2.960
H12 -2.704 -1.012 -4.821
H13 -1.101 -0.553 -5.356
H14 -0.239 0.109 -3.405
H15 -2.924 -0.781 -2.319
H16 -2.163 0.553 -1.701
H17 -1.471 -2.459 -1.242
H18 0.117 -1.660 0.428
H19 -0.249 0.105 2.185
H20 2.555 0.229 1.411
H21 0.987 -1.681 3.078
H22 2.735 -1.753 2.762
H23 -0.235 2.765 2.198
H24 1.664 3.676 3.117
H25 2.561 1.967 3.192

N[C@H](Cc1ccccc1)C(=O)NCBr

Energy above the relaxed shape: 1434 meV

Forces:
N1 -487 634 424
C2 -2870 -917 440
C3 -669 -395 -941
C4 3418 1933 2048
C5 -3544 -1874 -1881
C6 1831 1622 378
C7 2434 1330 29
C8 174 -103 1646
C9 -1945 2117 -3717
C10 -1366 -722 1857
O11 3392 2799 -3434
N12 -4180 -3263 2990
C13 4519 3238 -745
Br14 336 -858 63
H15 247 13 -118
H16 1012 -706 -667
H17 103 866 -251
H18 935 -1067 637
H19 -415 -489 55
H20 700 -446 1077
H21 -500 -793 317
H22 -1405 -937 -426
H23 -2 -10 -250
H24 -302 -1861 926
H25 965 1379 -1189
H26 -1567 -1254 849
H27 -817 -237 -115

Positions:
N1 -0.742 0.585 1.393
C2 0.229 1.044 0.358
C3 0.672 -0.127 -0.477
C4 -0.496 -0.867 -1.201
C5 -0.940 -2.047 -0.723
C6 -2.087 -2.670 -1.387
C7 -2.674 -2.050 -2.486
C8 -2.074 -0.866 -3.000
C9 -1.003 -0.271 -2.292
C10 1.418 1.656 0.957
O11 2.165 2.287 0.332
N12 1.613 1.488 2.271
C13 2.724 1.738 2.981
Br14 4.129 0.373 2.815
H15 -1.411 -0.069 0.997
H16 -1.337 1.350 1.787
H17 -0.263 1.720 -0.316
H18 1.078 -0.805 0.220
H19 1.457 0.262 -1.148
H20 -0.526 -2.551 0.094
H21 -2.394 -3.620 -1.045
H22 -3.400 -2.471 -3.101
H23 -2.503 -0.366 -3.849
H24 -0.642 0.749 -2.698
H25 0.950 0.791 2.737
H26 3.346 2.601 2.500
H27 2.697 1.928 4.047